## Bond strengths (calculated, gas phase, 298.15 K, machine-learned potential, ±0.5 kcal/mol)

### COc1coc(N)c1

{"bond": "C-O", "radicals_formed": "[CH3] + Nc1cc([O])co1", "bond_dissociation_enthalpy_kcal_per_mol": 55.6}
{"bond": "N-H", "radicals_formed": "COc1coc([NH])c1 + [H]", "bond_dissociation_enthalpy_kcal_per_mol": 78.1}
{"bond": "C-H", "radicals_formed": "[CH2]Oc1coc(N)c1 + [H]", "bond_dissociation_enthalpy_kcal_per_mol": 98.2}
{"bond": "C-O", "radicals_formed": "C[O] + Nc1c[c]co1", "bond_dissociation_enthalpy_kcal_per_mol": 105.2}
{"bond": "C-N", "radicals_formed": "COc1c[c]oc1 + [NH2]", "bond_dissociation_enthalpy_kcal_per_mol": 111.2}
{"bond": "C-H", "radicals_formed": "COc1[c]oc(N)c1 + [H]", "bond_dissociation_enthalpy_kcal_per_mol": 114.6}
{"bond": "C-H", "radicals_formed": "COc1[c]c(N)oc1 + [H]", "bond_dissociation_enthalpy_kcal_per_mol": 121.6}

### Oc1ncccc1F

{"bond": "O-H", "radicals_formed": "[O]c1ncccc1F + [H]", "bond_dissociation_enthalpy_kcal_per_mol": 94.8}
{"bond": "C-H", "radicals_formed": "Oc1n[c]ccc1F + [H]", "bond_dissociation_enthalpy_kcal_per_mol": 109.7}
{"bond": "C-O", "radicals_formed": "[OH] + Fc1[c]nccc1", "bond_dissociation_enthalpy_kcal_per_mol": 113.0}
{"bond": "C-H", "radicals_formed": "Oc1nc[c]cc1F + [H]", "bond_dissociation_enthalpy_kcal_per_mol": 114.7}
{"bond": "C-H", "radicals_formed": "Oc1ncc[c]c1F + [H]", "bond_dissociation_enthalpy_kcal_per_mol": 115.2}
{"bond": "C-F", "radicals_formed": "Oc1[c]cccn1 + [F]", "bond_dissociation_enthalpy_kcal_per_mol": 124.2}